## Computed tautomers (isolated molecules, 298.15 K, ±1.7 kJ/mol)

tautomer A                   tautomer B                   ΔH (A to B) (kJ/mol)  ΔG (A to B) (kJ/mol)
CN(C)c1cc(CN)[nH]n1          CN(C)c1cc(CN)n[nH]1          13.0                  11.5
CN(C)c1cc(Cc2ccccc2)[nH]n1   CN(C)c1cc(Cc2ccccc2)n[nH]1   8.3                   8.1
CN(C)c1cc(Cc2ccccc2)n[nH]1   CN(C)c1cc(Cc2ccccc2)[nH]n1   -8.3                  -8.1
CN(C)c1cc(O)[nH]n1           CN(C)C1=NN=C(O)C1            26.0                  27.7
CN(C)c1cc(O)[nH]n1           CN(C)c1cc(O)n[nH]1           -7.0                  -6.4
CN(C)c1cc(O)[nH]n1           CN(C)c1cc(=O)[nH][nH]1       -2.0                  0.5
CN(C)c1cc(O)[nH]n1           CN(C)C1=NNC(=O)C1            -29.4                 -29.5
CN(C)c1cc(S(C)(=O)=O)n[nH]1  CN(C)c1cc(S(C)(=O)=O)[nH]n1  -9.6                  -9.9
CN(C)c1cc(S)[nH]n1           CN(C)c1cc(S)n[nH]1           9.2                   8.6
CN(C)c1cc(S)[nH]n1           CN(C)C1=NNC(=S)C1            8.9                   10.6
CN(C)c1cc(S)[nH]n1           CN(C)C1=NN=C(S)C1            47.5                  47.6
CN(C)c1cc(S)[nH]n1           CN(C)c1cc(=S)[nH][nH]1       36.5                  39.1